**Computed bonds broken and formed (gas phase, 298.15 K, bond dissociation enthalpies in kcal/mol, from a machine-learned potential, ±0.6 kcal/mol)**

CC(C)(C)C1COC(C(N)=O)C1 + ClCl → Cl + CC(C)(C)C1COC(Cl)(C(N)=O)C1; broken H-C in CC(C)(C)C1COC(C(N)=O)C1 86.0, Cl-Cl in ClCl 57.8; formed H-Cl in Cl 103.0, C-Cl in CC(C)(C)C1COC(Cl)(C(N)=O)C1 72.8; ΔH 143.8 - 175.8 = -32.0 kcal/mol